**Bond lengths and angles, calculated (gas phase, atoms numbered as in the SMILES, hydrogens last)**

**C[C@H]1CC[C@H]2CCCCC[C@H]2C1**

bond	length (Å)
C1-C2	1.521
C2-C3	1.524
C3-C4	1.523
C4-C5	1.532
C5-C6	1.536
C6-C7	1.528
C7-C8	1.526
C8-C9	1.530
C9-C10	1.530
C10-C11	1.535
C11-C12	1.530
C12-C2	1.523
C11-C5	1.536

angle	value (degrees)
C1-C2-C3	111.8
C1-C2-C12	111.2
C3-C2-C12	109.1
C2-C3-C4	110.7
C3-C4-C5	112.7
C4-C5-C6	112.7
C4-C5-C11	109.9
C6-C5-C11	113.6
C5-C6-C7	112.4
C6-C7-C8	115.3
C7-C8-C9	116.1
C8-C9-C10	113.1
C9-C10-C11	117.2
C10-C11-C12	108.8

**C[C@H]1CC[C@@H]2CCCCC[C@@H]2C1**

bond	length (Å)
C1-C2	1.527
C2-C3	1.532
C3-C4	1.527
C4-C5	1.533
C5-C6	1.535
C6-C7	1.527
C7-C8	1.533
C8-C9	1.529
C9-C10	1.529
C10-C11	1.530
C11-C12	1.531
C12-C2	1.533
C11-C5	1.541

angle	value (degrees)
C1-C2-C3	111.7
C1-C2-C12	111.8
C3-C2-C12	110.4
C2-C3-C4	112.4
C3-C4-C5	111.6
C4-C5-C6	110.5
C4-C5-C11	108.0
C6-C5-C11	114.0
C5-C6-C7	115.8
C6-C7-C8	115.8
C7-C8-C9	115.5
C8-C9-C10	112.6
C9-C10-C11	117.5
C10-C11-C12	111.7

**Cn1cc(C(=O)Oc2cn(C#N)nc2OC(F)(F)F)c(O)n1**

bond	length (Å)
C1-N2	1.444
N2:C3	1.332
C3:C4	1.390
C4-C5	1.433
C5=O6	1.213
C5-O7	1.362
O7-C8	1.361
C8:C9	1.367
C9:N10	1.375
N10-C11	1.343
C11#N12	1.158
N10:N13	1.365
N13:C14	1.307
C14-O15	1.355
O15-C16	1.368
C16-F17	1.322
C16-F18	1.321
C16-F19	1.318
C4:C20	1.418
C20-O21	1.332
C20:N22	1.318
N22:N2	1.363
C14:C8	1.417

angle	value (degrees)
C1-N2-C3	128.0
C1-N2-N22	118.4
C3-N2-N22	113.5
N2-C3-C4	106.3
C3-C4-C5	132.3
C3-C4-C20	104.2
C5-C4-C20	123.5
C4-C5-O6	124.4
C4-C5-O7	112.7
O6-C5-O7	122.9
C5-O7-C8	119.0
O7-C8-C9	134.0
O7-C8-C14	120.9
C9-C8-C14	105.1

**CS/C=C/C=O**

bond	length (Å)
C1-S2	1.802
S2-C3	1.729
C3=C4	1.344
C4-C5	1.459
C5=O6	1.212

angle	value (degrees)
C1-S2-C3	100.3
S2-C3-C4	124.6
C3-C4-C5	119.2
C4-C5-O6	124.5